# Effects of one substituent, computed (gas phase, 298.15 K, machine-learned potential, ±0.6 kcal/mol)

## Bond dissociation enthalpy

substituent: molecule; product; bond dissociation enthalpy (kcal/mol)
- benzyl: FC(F)(F)CCCCc1ccccc1; FC(F)(F)C[CH]CCc1ccccc1 + [H]; 99.1
- chloro: FC(F)(F)CCCCl; FC(F)(F)C[CH]CCl + [H]; 99.3
- aminomethyl: NCCCCC(F)(F)F; NCC[CH]CC(F)(F)F + [H]; 99.4
- 4-methylphenyl: Cc1ccc(CCCC(F)(F)F)cc1; Cc1ccc(C[CH]CC(F)(F)F)cc1 + [H]; 99.6
- acetamido: CC(=O)NCCCC(F)(F)F; CC(=O)NC[CH]CC(F)(F)F + [H]; 99.7
- formyl: O=CCCCC(F)(F)F; O=CC[CH]CC(F)(F)F + [H]; 100.0
- acetyl: CC(=O)CCCC(F)(F)F; CC(=O)C[CH]CC(F)(F)F + [H]; 100.1
- carboxy: O=C(O)CCCC(F)(F)F; O=C(O)C[CH]CC(F)(F)F + [H]; 100.4
- ethynyl: C#CCCCC(F)(F)F; C#CC[CH]CC(F)(F)F + [H]; 100.6
- cyano: N#CCCCC(F)(F)F; N#CC[CH]CC(F)(F)F + [H]; 100.7
- methoxy: COCCCC(F)(F)F; COC[CH]CC(F)(F)F + [H]; 100.8
- acetoxy: CC(=O)OCCCC(F)(F)F; CC(=O)OC[CH]CC(F)(F)F + [H]; 101.1

## Loss of water

substituent: molecule; product; reaction enthalpy (kcal/mol)
- cyanomethyl: N#CCCC(=O)CC(O)[SiH3]; N#CCCC(=O)C=C[SiH3] + O; 5.3
- methylthio: CSCC(=O)CC(O)[SiH3]; CSCC(=O)C=C[SiH3] + O; 5.5
- H: CC(=O)CC(O)[SiH3]; CC(=O)C=C[SiH3] + O; 5.6
- difluoromethyl: O=C(CC(F)F)CC(O)[SiH3]; O=C(C=C[SiH3])CC(F)F + O; 5.6
- 4-methoxyphenyl: COc1ccc(CC(=O)CC(O)[SiH3])cc1; COc1ccc(CC(=O)C=C[SiH3])cc1 + O; 5.8
- acetoxy: CC(=O)OCC(=O)CC(O)[SiH3]; CC(=O)OCC(=O)C=C[SiH3] + O; 6.3

## Proton affinity

substituent: molecule; product; proton affinity (kcal/mol)
- cyano: CS(=O)(=O)COC(=O)c1cccc(C#N)c1; CS(=O)(=O)C[OH+]C(=O)c1cccc(C#N)c1; 174.8
- fluoro: CS(=O)(=O)COC(=O)c1cccc(F)c1; CS(=O)(=O)C[OH+]C(=O)c1cccc(F)c1; 179.0
- formyl: CS(=O)(=O)COC(=O)c1cccc(C=O)c1; CS(=O)(=O)C[OH+]C(=O)c1cccc(C=O)c1; 179.2
- chloro: CS(=O)(=O)COC(=O)c1cccc(Cl)c1; CS(=O)(=O)C[OH+]C(=O)c1cccc(Cl)c1; 179.3
- carbamoyl: CS(=O)(=O)COC(=O)c1cccc(C(N)=O)c1; CS(=O)(=O)C[OH+]C(=O)c1cccc(C(N)=O)c1; 181.3
- mercapto: CS(=O)(=O)COC(=O)c1cccc(S)c1; CS(=O)(=O)C[OH+]C(=O)c1cccc(S)c1; 181.4
- methoxycarbonyl: COC(=O)c1cccc(C(=O)OCS(C)(=O)=O)c1; COC(=O)c1cccc(C(=O)[OH+]CS(C)(=O)=O)c1; 181.8
- hydroxy: CS(=O)(=O)COC(=O)c1cccc(O)c1; CS(=O)(=O)C[OH+]C(=O)c1cccc(O)c1; 182.4
- methylthio: CSc1cccc(C(=O)OCS(C)(=O)=O)c1; CSc1cccc(C(=O)[OH+]CS(C)(=O)=O)c1; 182.8
- vinyl: C=Cc1cccc(C(=O)OCS(C)(=O)=O)c1; C=Cc1cccc(C(=O)[OH+]CS(C)(=O)=O)c1; 182.8
- cyclopropyl: CS(=O)(=O)COC(=O)c1cccc(C2CC2)c1; CS(=O)(=O)C[OH+]C(=O)c1cccc(C2CC2)c1; 183.1
- acetamido: CC(=O)Nc1cccc(C(=O)OCS(C)(=O)=O)c1; CC(=O)Nc1cccc(C(=O)[OH+]CS(C)(=O)=O)c1; 186.2